# Calculated bond dissociation enthalpies (gas phase, 298.15 K, from a machine-learned potential, ±0.4 kcal/mol)

## [SiH3]CS

| bond | radicals formed | bond dissociation enthalpy (kcal/mol) |
| --- | --- | --- |
| C-S | [CH2][SiH3] + [SH] (sulfanyl radical) | 72.0 |
| C-Si | [SiH3] + [CH2]S | 79.8 |
| S-H | [SiH3]C[S] + [H] (hydrogen atom) | 84.6 |
| C-H | [SiH3][CH]S + [H] (hydrogen atom) | 89.4 |
| Si-H | [SiH2]CS + [H] (hydrogen atom) | 91.8 |

## C#CCCS(N)(=O)=O

| bond | radicals formed | bond dissociation enthalpy (kcal/mol) |
| --- | --- | --- |
| C-S | C#CC[CH2] + N[S](=O)=O | 75.4 |
| N-S | C#CCC[S](=O)=O + [NH2] (amino radical) | 78.2 |
| C-C | C#C[CH2] + [CH2]S(N)(=O)=O | 81.0 |
| C-H | C#C[CH]CS(N)(=O)=O + [H] (hydrogen atom) | 88.8 |
| C-H | C#CC[CH]S(N)(=O)=O + [H] (hydrogen atom) | 101.7 |
| N-H | C#CCCS([NH])(=O)=O + [H] (hydrogen atom) | 106.2 |
| C-C | [C]#C + [CH2]CS(N)(=O)=O | 123.9 |
| C-H | [C]#CCCS(N)(=O)=O + [H] (hydrogen atom) | 133.6 |

## C#CCS(N)(=O)=O

| bond | radicals formed | bond dissociation enthalpy (kcal/mol) |
| --- | --- | --- |
| C-S | C#C[CH2] + N[S](=O)=O | 61.0 |
| N-S | C#CC[S](=O)=O + [NH2] (amino radical) | 78.5 |
| C-H | C#C[CH]S(N)(=O)=O + [H] (hydrogen atom) | 91.6 |
| N-H | C#CCS([NH])(=O)=O + [H] (hydrogen atom) | 107.1 |
| C-C | [C]#C + [CH2]S(N)(=O)=O | 124.7 |
| C-H | [C]#CCS(N)(=O)=O + [H] (hydrogen atom) | 134.0 |

## C=CCCS(N)(=O)=O

| bond | radicals formed | bond dissociation enthalpy (kcal/mol) |
| --- | --- | --- |
| C-S | [CH2]CC=C + N[S](=O)=O | 75.7 |
| N-S | C=CCC[S](=O)=O + [NH2] (amino radical) | 77.6 |
| C-C | [CH2]C=C (allyl radical) + [CH2]S(N)(=O)=O | 78.0 |
| C-H | C=C[CH]CS(N)(=O)=O + [H] (hydrogen atom) | 85.5 |
| C-C | [CH]=C (vinyl radical) + [CH2]CS(N)(=O)=O | 99.9 |
| C-H | C=CC[CH]S(N)(=O)=O + [H] (hydrogen atom) | 100.7 |
| N-H | C=CCCS([NH])(=O)=O + [H] (hydrogen atom) | 106.1 |
| C-H | C=[C]CCS(N)(=O)=O + [H] (hydrogen atom) | 108.3 |
| C-H | [CH]=CCCS(N)(=O)=O + [H] (hydrogen atom) | 110.9 |

## C=CCS(N)(=O)=O

| bond | radicals formed | bond dissociation enthalpy (kcal/mol) |
| --- | --- | --- |
| C-S | [CH2]C=C (allyl radical) + N[S](=O)=O | 60.6 |
| N-S | C=CC[S](=O)=O + [NH2] (amino radical) | 78.0 |
| C-H | C=C[CH]S(N)(=O)=O + [H] (hydrogen atom) | 87.7 |
| C-C | [CH]=C (vinyl radical) + [CH2]S(N)(=O)=O | 103.4 |
| N-H | C=CCS([NH])(=O)=O + [H] (hydrogen atom) | 106.4 |
| C-H | C=[C]CS(N)(=O)=O + [H] (hydrogen atom) | 110.1 |
| C-H | [CH]=CCS(N)(=O)=O + [H] (hydrogen atom) | 111.7 |

## CC#CCS(N)(=O)=O

| bond | radicals formed | bond dissociation enthalpy (kcal/mol) |
| --- | --- | --- |
| C-S | [CH2]C#CC + N[S](=O)=O | 61.5 |
| N-S | CC#CC[S](=O)=O + [NH2] (amino radical) | 77.9 |
| C-H | CC#C[CH]S(N)(=O)=O + [H] (hydrogen atom) | 90.5 |
| C-H | [CH2]C#CCS(N)(=O)=O + [H] (hydrogen atom) | 91.6 |
| N-H | CC#CCS([NH])(=O)=O + [H] (hydrogen atom) | 106.8 |
| C-C | [C]#CC + [CH2]S(N)(=O)=O | 124.9 |
| C-C | [CH3] (methyl radical) + [C]#CCS(N)(=O)=O | 127.0 |

## CC(=O)CS(N)(=O)=O

| bond | radicals formed | bond dissociation enthalpy (kcal/mol) |
| --- | --- | --- |
| C-S | [CH2]C(C)=O + N[S](=O)=O | 68.0 |
| N-S | CC(=O)C[S](=O)=O + [NH2] (amino radical) | 79.7 |
| C-C | C[C]=O (acetyl radical) + [CH2]S(N)(=O)=O | 84.9 |
| C-C | [CH3] (methyl radical) + NS(=O)(=O)C[C]=O | 87.2 |
| C-H | [CH2]C(=O)CS(N)(=O)=O + [H] (hydrogen atom) | 96.4 |
| C-H | CC(=O)[CH]S(N)(=O)=O + [H] (hydrogen atom) | 97.3 |
| N-H | CC(=O)CS([NH])(=O)=O + [H] (hydrogen atom) | 108.4 |

## CCCS(N)(=O)=O

| bond | radicals formed | bond dissociation enthalpy (kcal/mol) |
| --- | --- | --- |
| C-S | [CH2]CC + N[S](=O)=O | 75.7 |
| N-S | CCC[S](=O)=O + [NH2] (amino radical) | 77.8 |
| C-C | [CH3] (methyl radical) + [CH2]CS(N)(=O)=O | 89.5 |
| C-C | [CH2]C (ethyl radical) + [CH2]S(N)(=O)=O | 92.4 |
| C-H | C[CH]CS(N)(=O)=O + [H] (hydrogen atom) | 98.1 |
| C-H | CC[CH]S(N)(=O)=O + [H] (hydrogen atom) | 100.7 |
| C-H | [CH2]CCS(N)(=O)=O + [H] (hydrogen atom) | 101.9 |
| N-H | CCCS([NH])(=O)=O + [H] (hydrogen atom) | 105.9 |